Enthalpies of isomers, calculated (isolated molecules, 298.15 K, ±0.2 kcal/mol):

C7H11NO4:

isomer                 enthalpy above the lowest of these (kcal/mol)
CO/C(CC=O)=N/COC(C)=O  0.0
CO/C(CC=O)=N\COC(C)=O  5.6

C11H21N3O2S2:

isomer                                                 enthalpy above the lowest of these (kcal/mol)
CO[C@@H]1[C@@H](SC)SCC[C@@]2(C=O)[C@@H]1NC[C@H]2NN     3.9
CO[C@@H]1[C@@H](SC)SCC[C@@]2(C=O)[C@@H](NN)CN[C@H]12   2.7
CO[C@@H]1[C@H](SC)SCC[C@@]2(C=O)[C@@H](NN)CN[C@H]12    4.4
CO[C@@H]1[C@@H](SC)SCC[C@@]2(C=O)[C@@H](NN)CN[C@@H]12  0.0

C10H13FN4O5S:

isomer                                                    enthalpy above the lowest of these (kcal/mol)
NS(=O)(=O)C(=O)[C@@H]1CC[C@@H](F)[C@H](NC(=O)c2ncno2)C1   2.5
NS(=O)(=O)C(=O)[C@@H]1CC[C@H](F)[C@H](NC(=O)c2ncno2)C1    1.7
NS(=O)(=O)C(=O)[C@@H]1CC[C@H](F)[C@@H](NC(=O)c2ncno2)C1   0.0
NS(=O)(=O)C(=O)[C@@H]1CC[C@@H](F)[C@@H](NC(=O)c2ncno2)C1  3.4

C6H6N2O2:

isomer                         enthalpy above the lowest of these (kcal/mol)
C[C@@H]1C(=O)NC(=O)[C@@H]1C#N  0.8
C[C@@H]1C(=O)NC(=O)[C@H]1C#N   0.0